## Enthalpies of homolysis of OC1CCC(C2CC2)C1, computed (isolated molecules, 298.15 K, from a machine-learned potential, ±0.5 kcal/mol)

bond: radicals formed; enthalpy of homolysis (kcal/mol)
C-O: [OH] + [CH]1CCC(C2CC2)C1; 93.3
C-H: OC1CC[C](C2CC2)C1 + [H]; 93.3
C-H: O[C]1CCC(C2CC2)C1 + [H]; 94.1
C-C: OC1C[CH]CC1 + [CH]1CC1; 95.4
C-H: OC1C[CH]C(C2CC2)C1 + [H]; 96.8
C-H: OC1[CH]CC(C2CC2)C1 + [H]; 96.9
C-H: OC1[CH]C(C2CC2)CC1 + [H]; 97.3
O-H: [O]C1CCC(C2CC2)C1 + [H]; 104.3
C-H: OC1CCC([C]2CC2)C1 + [H]; 106.1
C-H: OC1CCC(C2[CH]C2)C1 + [H]; 108.7